**Bonds broken and formed (calculated, gas phase, 298.15 K, bond dissociation enthalpies in kJ/mol, machine-learned potential, ±1.8 kJ/mol)**

ON=C(F)CCl + [H][H] → Cl + CC(F)=NO: ΔH -87.8 kJ/mol
  broken: Cl-C in ON=C(F)CCl 288.7, H-H in [H][H] 435.4
  formed: Cl-H in Cl 431.1, C-H in CC(F)=NO 380.8